Conformers, calculated (isolated molecules, atoms numbered as in the SMILES, hydrogens last, ±0.4 kJ/mol)

O=C(O)Cc1cc(-c2ccncc2)n[nH]1

| conformer | shape | relative energy (kJ/mol) |
| --- | --- | --- |
| 1 | O1-C2-O3-H16 -1°; O1-C2-C4-C5 -27°; C2-C4-C5-C6 -153°; C6-C7-C8-C9 3°; hydrogen bond N15-H···O1 2.16 Å | 0.0 |
| 2 | O1-C2-O3-H16 1°; O1-C2-C4-C5 -119°; C2-C4-C5-C6 124°; C6-C7-C8-C9 171° | 6.9 |

NCC/N=C/C[N+](=O)[O-]

| conformer | shape | relative energy (kJ/mol) |
| --- | --- | --- |
| 1 | H10-N1-C2-C3 -74°; N1-C2-C3-N4 63°; C2-C3-N4-C5 -111°; N4-C5-C6-N7 -120°; C5-C6-N7-O8 -85° | 0.0 |
| 2 | H10-N1-C2-C3 77°; N1-C2-C3-N4 70°; C2-C3-N4-C5 -100°; N4-C5-C6-N7 129°; C5-C6-N7-O8 55° | 3.2 |
| 3 | H10-N1-C2-C3 53°; N1-C2-C3-N4 -61°; C2-C3-N4-C5 -127°; N4-C5-C6-N7 -130°; C5-C6-N7-O8 -56° | 3.4 |
| 4 | H10-N1-C2-C3 161°; N1-C2-C3-N4 -70°; C2-C3-N4-C5 101°; N4-C5-C6-N7 129°; C5-C6-N7-O8 60° | 4.4 |
| 5 | H10-N1-C2-C3 72°; N1-C2-C3-N4 -175°; C2-C3-N4-C5 -122°; N4-C5-C6-N7 -128°; C5-C6-N7-O8 125° | 6.1 |

[SiH3]c1cccc(-c2ccco2)c1

| conformer | shape | relative energy (kJ/mol) |
| --- | --- | --- |
| 1 | C5-C6-C7-C8 180° | 0.0 |
| 2 | C5-C6-C7-C8 0° | 0.3 |

C#CCCSC(=O)CCC=C

| conformer | shape | relative energy (kJ/mol) |
| --- | --- | --- |
| 1 | C2-C3-C4-S5 -64°; C3-C4-S5-C6 -76°; C4-S5-C6-O7 -4°; S5-C6-C8-C9 -118°; C6-C8-C9-C10 62° | 0.0 |
| 2 | C2-C3-C4-S5 64°; C3-C4-S5-C6 77°; C4-S5-C6-O7 7°; S5-C6-C8-C9 72°; C6-C8-C9-C10 56° | 0.2 |
| 3 | C2-C3-C4-S5 -178°; C3-C4-S5-C6 -78°; C4-S5-C6-O7 -2°; S5-C6-C8-C9 -109°; C6-C8-C9-C10 -176° | 1.9 |
| 4 | C2-C3-C4-S5 178°; C3-C4-S5-C6 78°; C4-S5-C6-O7 4°; S5-C6-C8-C9 72°; C6-C8-C9-C10 56° | 2.0 |
| 5 | C2-C3-C4-S5 177°; C3-C4-S5-C6 79°; C4-S5-C6-O7 0°; S5-C6-C8-C9 176°; C6-C8-C9-C10 -178° | 2.6 |